## Conformers, calculated (isolated molecules, atoms numbered as in the SMILES, hydrogens last, ±0.004 eV)

### O=C(/C=C/CF)CS

conformer: shape | ΔE (eV)
1: O1-C2-C3-C4 0°; C3-C4-C5-F6 0°; O1-C2-C7-S8 0°; C2-C7-S8-H15 0° | 0.000
2: O1-C2-C3-C4 176°; C3-C4-C5-F6 -2°; O1-C2-C7-S8 -98°; C2-C7-S8-H15 58° | 0.035
3: O1-C2-C3-C4 -5°; C3-C4-C5-F6 129°; O1-C2-C7-S8 -110°; C2-C7-S8-H15 61° | 0.040
4: O1-C2-C3-C4 -179°; C3-C4-C5-F6 1°; O1-C2-C7-S8 4°; C2-C7-S8-H15 -5° | 0.046
5: O1-C2-C3-C4 -179°; C3-C4-C5-F6 -129°; O1-C2-C7-S8 98°; C2-C7-S8-H15 -60° | 0.067

### O=C(/C=C\CF)CS

1: O1-C2-C3-C4 4°; C3-C4-C5-F6 177°; O1-C2-C7-S8 109°; C2-C7-S8-H15 -60° | 0.000
2: O1-C2-C3-C4 0°; C3-C4-C5-F6 180°; O1-C2-C7-S8 -2°; C2-C7-S8-H15 2° | 0.021
3: O1-C2-C3-C4 4°; C3-C4-C5-F6 176°; O1-C2-C7-S8 -105°; C2-C7-S8-H15 -73° | 0.055
4: O1-C2-C3-C4 1°; C3-C4-C5-F6 180°; O1-C2-C7-S8 -115°; C2-C7-S8-H15 -153° | 0.095

### NC(N)Cc1ccc([N+](=O)[O-])cc1

1: H14-N1-C2-N3 -56°; N1-C2-N3-H17 -61°; N1-C2-C4-C5 -65°; C2-C4-C5-C6 -90°; C7-C8-N9-O10 179° | 0.000
2: H14-N1-C2-N3 179°; N1-C2-N3-H17 -48°; N1-C2-C4-C5 -61°; C2-C4-C5-C6 99°; C7-C8-N9-O10 0° | 0.009
3: H14-N1-C2-N3 69°; N1-C2-N3-H17 -64°; N1-C2-C4-C5 65°; C2-C4-C5-C6 -90°; C7-C8-N9-O10 179° | 0.035
4: H14-N1-C2-N3 -180°; N1-C2-N3-H17 -43°; N1-C2-C4-C5 -168°; C2-C4-C5-C6 97°; C7-C8-N9-O10 179° | 0.047
5: H14-N1-C2-N3 173°; N1-C2-N3-H17 -47°; N1-C2-C4-C5 59°; C2-C4-C5-C6 -103°; C7-C8-N9-O10 1° | 0.049

### NCc1csc(-c2ccccc2)n1

1: H14-N1-C2-C3 -56°; N1-C2-C3-C4 -120°; S5-C6-C7-C8 179° | 0.000
2: H14-N1-C2-C3 71°; N1-C2-C3-C4 13°; S5-C6-C7-C8 175° | 0.015
3: H14-N1-C2-C3 -171°; N1-C2-C3-C4 -118°; S5-C6-C7-C8 9° | 0.042

### C[C@H]1C[C@@H](Br)CCC1=O

conformer: shape; ΔE (eV)
1: differs in other angles; 0.000
2: differs in other angles; 0.128
3: differs in other angles; 0.156

### C[C@H]1C[C@H](/N=C/c2cccc(C(N)=O)c2C(F)F)CS1

conformer: shape | ΔE (eV)
1: C3-C4-N5-C6 120°; N5-C6-C7-C8 -2°; C10-C11-C12-N13 -42°; C11-C12-N13-H32 -17°; C11-C15-C16-F17 -120° | 0.000
2: C3-C4-N5-C6 124°; N5-C6-C7-C8 7°; C10-C11-C12-N13 -42°; C11-C12-N13-H32 -176°; C11-C15-C16-F17 -122° | 0.000
3: C3-C4-N5-C6 120°; N5-C6-C7-C8 1°; C10-C11-C12-N13 130°; C11-C12-N13-H32 -15°; C11-C15-C16-F17 -130° | 0.046
4: C3-C4-N5-C6 118°; N5-C6-C7-C8 -17°; C10-C11-C12-N13 -133°; C11-C12-N13-H32 15°; C11-C15-C16-F17 134° | 0.047